**Electron affinities of radicals, computed (isolated molecules, 298.15 K, machine-learned potential, ±0.02 eV)**

| radical | anion | electron affinity (eV) |
| --- | --- | --- |
| [CH2]C(=O)c1cncc(C(C)(C)C)c1 | [CH2-]C(=O)c1cncc(C(C)(C)C)c1 | 2.265 |